Isomers of C14H19N9, calculated (gas phase, 298.15 K, machine-learned potential, ±1.4 kJ/mol)

| isomer | ΔH relative to the lowest isomer listed (kJ/mol) |
| --- | --- |
| NCC1(/N=N/c2nncn2/C=N/c2ccc(N)nc2)CCCC1 | 0 |
| NCC1(/N=N/c2nncn2/C=N\c2ccc(N)nc2)CCCC1 | 25 |